Calculated bond strengths (gas phase, 298.15 K, from a machine-learned potential, ±3 kJ/mol)

**NCc1ccc2cccc([N+](=O)[O-])c2c1**

bond	radicals formed	bond dissociation enthalpy (kJ/mol)
C-N	NCc1ccc2ccc[c]c2c1 + O=[N+][O-]	296
C-N	[NH2] + [CH2]c1ccc2cccc([N+](=O)[O-])c2c1	304
C-H	N[CH]c1ccc2cccc([N+](=O)[O-])c2c1 + [H]	324
C-C	[CH2]N + O=[N+]([O-])c1cccc2cc[c]cc12	404
N-H	[NH]Cc1ccc2cccc([N+](=O)[O-])c2c1 + [H]	420
C-H	NCc1[c]c2c([N+](=O)[O-])cccc2cc1 + [H]	470
C-H	NCc1c[c]c2cccc([N+](=O)[O-])c2c1 + [H]	473
C-H	NCc1[c]cc2cccc([N+](=O)[O-])c2c1 + [H]	474
C-H	NCc1ccc2[c]ccc([N+](=O)[O-])c2c1 + [H]	475
C-H	NCc1ccc2c[c]cc([N+](=O)[O-])c2c1 + [H]	476
C-H	NCc1ccc2cc[c]c([N+](=O)[O-])c2c1 + [H]	482

**NCc1ccc2ccccc2c1**

bond	radicals formed	bond dissociation enthalpy (kJ/mol)
C-N	[NH2] + [CH2]c1ccc2ccccc2c1	303
C-H	N[CH]c1ccc2ccccc2c1 + [H]	331
C-C	[CH2]N + [c]1ccc2ccccc2c1	400
N-H	[NH]Cc1ccc2ccccc2c1 + [H]	420
C-H	NCc1[c]cc2ccccc2c1 + [H]	471
C-H	NCc1ccc2cc[c]cc2c1 + [H]	472
C-H	NCc1ccc2c[c]ccc2c1 + [H]	472
C-H	NCc1c[c]c2ccccc2c1 + [H]	472
C-H	NCc1ccc2ccc[c]c2c1 + [H]	473
C-H	NCc1ccc2[c]cccc2c1 + [H]	473
C-H	NCc1[c]c2ccccc2cc1 + [H]	473

**NCc1cccc2ccc(-c3ccccc3)cc12**

bond	radicals formed	bond dissociation enthalpy (kJ/mol)
C-N	[NH2] + [CH2]c1cccc2ccc(-c3ccccc3)cc12	301
C-H	N[CH]c1cccc2ccc(-c3ccccc3)cc12 + [H]	333
C-C	[CH2]N + [c]1cccc2ccc(-c3ccccc3)cc12	400
N-H	[NH]Cc1cccc2ccc(-c3ccccc3)cc12 + [H]	419
C-H	NCc1cccc2ccc(-c3ccccc3)[c]c12 + [H]	466
C-H	NCc1cccc2ccc(-c3[c]cccc3)cc12 + [H]	470
C-H	NCc1cccc2c[c]c(-c3ccccc3)cc12 + [H]	470
C-H	NCc1cccc2ccc(-c3c[c]ccc3)cc12 + [H]	471
C-H	NCc1[c]ccc2ccc(-c3ccccc3)cc12 + [H]	471
C-H	NCc1c[c]cc2ccc(-c3ccccc3)cc12 + [H]	472
C-H	NCc1cccc2[c]cc(-c3ccccc3)cc12 + [H]	472
C-H	NCc1cccc2ccc(-c3cc[c]cc3)cc12 + [H]	472
C-H	NCc1cc[c]c2ccc(-c3ccccc3)cc12 + [H]	473
C-C	NCc1cccc2cc[c]cc12 + [c]1ccccc1	496